Bond strengths of Cc1cccc(NCCO)c1 (calculated, isolated molecules, 298.15 K, machine-learned potential, ±2 kJ/mol):

bond	radicals formed	bond dissociation enthalpy (kJ/mol)
C-C	[CH3] (methyl radical) + OCCNc1c[c]ccc1	430
C-N	Cc1c[c]ccc1 + [NH]CCO	416
C-N	Cc1cccc([NH])c1 + [CH2]CO	310
C-C	[CH2]Nc1cccc(C)c1 + [CH2]O	330
C-O	[CH2]CNc1cccc(C)c1 + [OH] (hydroxyl radical)	399
C-H	[CH2]c1cccc(NCCO)c1 + [H] (hydrogen atom)	374
C-H	Cc1[c]ccc(NCCO)c1 + [H] (hydrogen atom)	475
C-H	Cc1c[c]cc(NCCO)c1 + [H] (hydrogen atom)	470
C-H	Cc1cc[c]c(NCCO)c1 + [H] (hydrogen atom)	470
N-H	Cc1cccc([N]CCO)c1 + [H] (hydrogen atom)	362
C-H	Cc1cccc(N[CH]CO)c1 + [H] (hydrogen atom)	375
C-H	Cc1cccc(NC[CH]O)c1 + [H] (hydrogen atom)	392
O-H	Cc1cccc(NCC[O])c1 + [H] (hydrogen atom)	442
C-H	Cc1[c]c(NCCO)ccc1 + [H] (hydrogen atom)	469